Calculated enthalpies of isomers of C12H15O2P (isolated molecules, 298.15 K, ±0.03 eV)

{"isomer": "C#Cc1c(O)cccc1[P@@](C)CCCO", "relative_enthalpy_ev": 1.860}
{"isomer": "COC(=O)/C=C/c1cccc(P(C)C)c1", "relative_enthalpy_ev": 0.248}
{"isomer": "Cc1ccc(C(=O)CC(=O)P(C)C)cc1", "relative_enthalpy_ev": 0.108}
{"isomer": "C=C[C@@H](C(=O)O)[P@](C)c1ccccc1C", "relative_enthalpy_ev": 0.000}